**Vibrations, computed (isolated molecules, harmonic)**

N#Cc1ccc(/C(O)=C/C(=O)CC(F)(F)F)cc1, C12H8F3NO2:

Frequencies (harmonic, cm-1): 19, 29, 48, 58, 70, 106, 134, 160, 178, 241, 242, 275, 318, 351, 406, 408, 429, 462, 509, 540, 542, 545, 562, 586, 640, 652, 684, 737, 752, 781, 805, 853, 867, 871, 875, 932, 946, 976, 985, 999, 1038, 1086, 1106, 1134, 1188, 1202, 1218, 1232, 1282, 1296, 1310, 1327, 1338, 1376, 1401, 1434, 1469, 1475, 1545, 1606, 1646, 1662, 1686, 2281, 3086, 3157, 3170, 3202, 3209, 3217, 3226, 3252
Zero-point energy: 475.1 kJ/mol
Entropy at 298.15 K (vibrations below 60 cm^-1 counted as 60): 535.0 J/(mol K)
Rotational constants (GHz): 0.995, 0.162, 0.144

CO/C=C/C=C/CC(=O)O, C7H10O3:

Frequencies (harmonic, cm-1): 32, 44, 61, 119, 138, 199, 251, 262, 306, 359, 394, 419, 520, 537, 634, 648, 668, 796, 850, 897, 942, 951, 980, 999, 1105, 1148, 1177, 1184, 1194, 1229, 1250, 1285, 1302, 1331, 1342, 1376, 1420, 1458, 1478, 1504, 1516, 1675, 1720, 1820, 3024, 3030, 3093, 3100, 3134, 3164, 3170, 3194, 3196, 3771
Zero-point energy: 427.0 kJ/mol
Entropy at 298.15 K (vibrations below 60 cm^-1 counted as 60): 436.4 J/(mol K)
Rotational constants (GHz): 4.881, 0.376, 0.361

CO/C=C/C=C\CC(=O)O, C7H10O3:

Frequencies (harmonic, cm-1): 32, 54, 73, 114, 140, 194, 269, 276, 324, 353, 422, 492, 566, 583, 618, 656, 728, 769, 850, 906, 948, 952, 982, 994, 1004, 1135, 1168, 1183, 1209, 1245, 1258, 1267, 1309, 1323, 1361, 1386, 1438, 1478, 1489, 1504, 1516, 1655, 1702, 1808, 3028, 3080, 3099, 3137, 3153, 3165, 3192, 3197, 3211, 3770
Zero-point energy: 429.2 kJ/mol
Entropy at 298.15 K (vibrations below 60 cm^-1 counted as 60): 430.9 J/(mol K)
Rotational constants (GHz): 2.319, 0.667, 0.558

CO/C=C\C=C/CC(=O)O, C7H10O3:

Frequencies (harmonic, cm-1): 24, 35, 40, 52, 122, 161, 173, 227, 345, 364, 427, 524, 537, 585, 625, 729, 734, 766, 792, 906, 930, 939, 963, 998, 1018, 1116, 1164, 1176, 1184, 1220, 1249, 1269, 1302, 1308, 1381, 1388, 1460, 1490, 1496, 1507, 1514, 1654, 1707, 1814, 3026, 3082, 3095, 3143, 3160, 3164, 3177, 3196, 3210, 3772
Zero-point energy: 427.3 kJ/mol
Entropy at 298.15 K (vibrations below 60 cm^-1 counted as 60): 444.5 J/(mol K)
Rotational constants (GHz): 3.514, 0.496, 0.466

CO/C=C\C=C\CC(=O)O, C7H10O3:

Frequencies (harmonic, cm-1): 27, 34, 43, 86, 110, 162, 173, 245, 297, 318, 415, 485, 521, 535, 634, 660, 720, 756, 830, 893, 923, 945, 980, 1001, 1106, 1137, 1160, 1168, 1185, 1205, 1233, 1284, 1301, 1325, 1328, 1408, 1442, 1457, 1491, 1506, 1514, 1676, 1720, 1821, 3023, 3029, 3092, 3100, 3158, 3161, 3163, 3171, 3199, 3771
Zero-point energy: 425.4 kJ/mol
Entropy at 298.15 K (vibrations below 60 cm^-1 counted as 60): 446.2 J/(mol K)
Rotational constants (GHz): 4.178, 0.392, 0.375

O=C/C(=C\C(=O)O)C1CC1, C7H8O3:

Frequencies (harmonic, cm-1): 26, 49, 92, 133, 154, 222, 266, 302, 386, 461, 539, 609, 647, 679, 746, 766, 810, 838, 894, 923, 926, 972, 1030, 1050, 1080, 1104, 1143, 1150, 1212, 1213, 1244, 1316, 1378, 1425, 1441, 1479, 1516, 1676, 1732, 1793, 3085, 3145, 3148, 3180, 3215, 3234, 3248, 3774
Zero-point energy: 367.6 kJ/mol
Entropy at 298.15 K (vibrations below 60 cm^-1 counted as 60): 415.4 J/(mol K)
Rotational constants (GHz): 1.829, 0.948, 0.657